Heats of reaction, computed (isolated molecules, 298.15 K, ±2 kJ/mol):

| reaction | type | heat of reaction (kJ/mol) | ΔG (kJ/mol) |
| --- | --- | --- | --- |
| O=C=CC(F)F + methane (C) ⇌ ketene (C=C=O) + CC(F)F | exchange of groups with methane | -8 | -12 |
| O=C=CC(F)F + chlorine (ClCl) ⇌ O=C=CC(F)(F)Cl + hydrogen chloride (Cl) | chlorination of a saturated carbon | -118 | -114 |
| O=C=CC(F)F + methane (C) ⇌ CC=C=O + FCF | exchange of groups with methane | 30 | 23 |